Effects of one substituent (computed, gas phase, 298.15 K, from a machine-learned potential, ±0.03 eV)

**Bond dissociation enthalpy**

{"substituent": "H", "molecule": "O=[N+]([O-])CNS(=O)(=O)c1ccccc1", "product": "O=[N+]([O-])CNS(=O)(=O)c1[c]cccc1 + [H]", "bond_dissociation_enthalpy_ev": 4.967}
{"substituent": "hydroxymethyl", "molecule": "O=[N+]([O-])CNS(=O)(=O)c1cccc(CO)c1", "product": "O=[N+]([O-])CNS(=O)(=O)c1[c]ccc(CO)c1 + [H]", "bond_dissociation_enthalpy_ev": 4.990}
{"substituent": "methyl", "molecule": "Cc1cccc(S(=O)(=O)NC[N+](=O)[O-])c1", "product": "Cc1cc[c]c(S(=O)(=O)NC[N+](=O)[O-])c1 + [H]", "bond_dissociation_enthalpy_ev": 4.991}
{"substituent": "bromo", "molecule": "O=[N+]([O-])CNS(=O)(=O)c1cccc(Br)c1", "product": "O=[N+]([O-])CNS(=O)(=O)c1[c]ccc(Br)c1 + [H]", "bond_dissociation_enthalpy_ev": 4.996}
{"substituent": "dimethylamino", "molecule": "CN(C)c1cccc(S(=O)(=O)NC[N+](=O)[O-])c1", "product": "CN(C)c1cc[c]c(S(=O)(=O)NC[N+](=O)[O-])c1 + [H]", "bond_dissociation_enthalpy_ev": 5.028}

{"substituent": "benzyl", "molecule": "Brc1cncc(Cc2ccccc2)c1", "product": "Brc1[c]ncc(Cc2ccccc2)c1 + [H]", "bond_dissociation_enthalpy_ev": 4.713}
{"substituent": "phenyl", "molecule": "Brc1cncc(-c2ccccc2)c1", "product": "Brc1[c]ncc(-c2ccccc2)c1 + [H]", "bond_dissociation_enthalpy_ev": 4.720}
{"substituent": "acetoxy", "molecule": "CC(=O)Oc1cncc(Br)c1", "product": "CC(=O)Oc1cn[c]c(Br)c1 + [H]", "bond_dissociation_enthalpy_ev": 4.741}
{"substituent": "chloro", "molecule": "Clc1cncc(Br)c1", "product": "Clc1cn[c]c(Br)c1 + [H]", "bond_dissociation_enthalpy_ev": 4.744}
{"substituent": "acetamido", "molecule": "CC(=O)Nc1cncc(Br)c1", "product": "CC(=O)Nc1cn[c]c(Br)c1 + [H]", "bond_dissociation_enthalpy_ev": 4.758}

**Proton affinity**

{"substituent": "nitro", "molecule": "CC(=O)COC(=O)c1cccc([N+](=O)[O-])c1", "product": "CC(=O)COC(=[OH+])c1cccc([N+](=O)[O-])c1", "proton_affinity_ev": 8.728}
{"substituent": "formyl", "molecule": "CC(=O)COC(=O)c1cccc(C=O)c1", "product": "CC(=O)COC(=[OH+])c1cccc(C=O)c1", "proton_affinity_ev": 8.897}
{"substituent": "chloro", "molecule": "CC(=O)COC(=O)c1cccc(Cl)c1", "product": "CC(=O)COC(=[OH+])c1cccc(Cl)c1", "proton_affinity_ev": 8.915}
{"substituent": "hydroxymethyl", "molecule": "CC(=O)COC(=O)c1cccc(CO)c1", "product": "CC(=O)COC(=[OH+])c1cccc(CO)c1", "proton_affinity_ev": 9.147}
{"substituent": "aminomethyl", "molecule": "CC(=O)COC(=O)c1cccc(CN)c1", "product": "CC(=O)COC(=[OH+])c1cccc(CN)c1", "proton_affinity_ev": 9.169}